**Vibrations, computed (isolated molecules, harmonic)**

C=CCCC[S@](C)=O, C6H12OS

Harmonic vibrations (cm^-1): 32, 51, 88, 156, 186, 212, 251, 313, 362, 377, 428, 464, 628, 668, 702, 792, 880, 901, 940, 943, 957, 977, 1015, 1030, 1089, 1106, 1117, 1170, 1236, 1290, 1307, 1325, 1334, 1368, 1389, 1443, 1456, 1460, 1476, 1488, 1496, 1693, 3038, 3039, 3042, 3045, 3084, 3095, 3108, 3134, 3144, 3147, 3159, 3234
Zero-point energy: 447.8 kJ/mol
Entropy at 298.15 K (vibrations below 60 cm^-1 counted as 60): 413.7 J/(mol K)
Rotational constants (GHz): 2.876, 0.982, 0.868

NC(=O)[C@H]1COC(=O)[C@@H]1C=O, C6H7NO4

Harmonic vibrations (cm^-1): 45, 68, 120, 166, 170, 212, 251, 316, 375, 411, 496, 522, 608, 637, 654, 679, 708, 741, 837, 909, 971, 990, 1064, 1068, 1098, 1142, 1146, 1201, 1223, 1239, 1265, 1305, 1360, 1392, 1407, 1437, 1537, 1635, 1764, 1769, 1842, 3011, 3027, 3075, 3100, 3166, 3566, 3714
Zero-point energy: 355.5 kJ/mol
Entropy at 298.15 K (vibrations below 60 cm^-1 counted as 60): 415.7 J/(mol K)
Rotational constants (GHz): 1.614, 1.001, 0.674

C=Cc1cnsc1/N=N/[C@H]1C[C@@H](C=C)CN[C@@H]1C(C)C, C15H22N4S

Harmonic vibrations (cm^-1): 13, 32, 40, 58, 65, 68, 71, 116, 119, 146, 184, 205, 206, 220, 248, 259, 266, 268, 281, 328, 344, 356, 395, 412, 440, 477, 496, 509, 515, 552, 569, 592, 616, 651, 683, 714, 750, 751, 784, 810, 840, 883, 902, 906, 928, 930, 937, 939, 974, 984, 996, 1015, 1020, 1026, 1032, 1053, 1076, 1089, 1124, 1126, 1127, 1152, 1164, 1191, 1207, 1218, 1229, 1267, 1273, 1293, 1314, 1318, 1322, 1325, 1348, 1354, 1364, 1374, 1385, 1391, 1392, 1400, 1408, 1424, 1437, 1464, 1465, 1484, 1492, 1495, 1499, 1501, 1518, 1521, 1541, 1574, 1680, 1692, 3007, 3011, 3022, 3025, 3029, 3031, 3035, 3036, 3082, 3092, 3102, 3108, 3113, 3124, 3130, 3144, 3157, 3187, 3202, 3235, 3249, 3505
Zero-point energy: 930.8 kJ/mol
Entropy at 298.15 K (vibrations below 60 cm^-1 counted as 60): 625.3 J/(mol K)
Rotational constants (GHz): 0.440, 0.160, 0.143

NCNC(=O)[C@H](N)Cl, C3H8ClN3O

Harmonic vibrations (cm^-1): 48, 70, 108, 185, 211, 306, 311, 371, 389, 420, 447, 528, 599, 702, 775, 800, 855, 873, 983, 1023, 1130, 1148, 1227, 1242, 1278, 1311, 1405, 1413, 1439, 1494, 1559, 1635, 1673, 1761, 3080, 3129, 3135, 3518, 3530, 3606, 3642, 3644
Zero-point energy: 340.9 kJ/mol
Entropy at 298.15 K (vibrations below 60 cm^-1 counted as 60): 398.7 J/(mol K)
Rotational constants (GHz): 3.221, 0.950, 0.809

CC(=O)c1ncc2cccc(C#N)c2n1, C11H7N3O

Harmonic vibrations (cm^-1): 26, 65, 100, 124, 144, 176, 178, 252, 321, 345, 381, 433, 438, 481, 498, 504, 577, 579, 592, 610, 680, 720, 736, 791, 843, 876, 894, 944, 975, 978, 1003, 1046, 1064, 1082, 1134, 1181, 1230, 1271, 1318, 1331, 1349, 1402, 1412, 1437, 1466, 1476, 1495, 1513, 1609, 1630, 1652, 1776, 2284, 3059, 3130, 3151, 3173, 3188, 3205, 3218
Zero-point energy: 416.0 kJ/mol
Entropy at 298.15 K (vibrations below 60 cm^-1 counted as 60): 459.4 J/(mol K)
Rotational constants (GHz): 1.009, 0.495, 0.333